## Calculated tautomeric equilibria (isolated molecules, 298.15 K, ±0.4 kcal/mol)

tautomer A: tautomer B; ΔH (A to B) (kcal/mol); ΔG (A to B) (kcal/mol)
CCCC(C)C(C)=O: CCCC(C)=C(C)O; 11.1; 11.3
CCCC(C)C(C)=O: C=C(O)C(C)CCC; 11.3; 11.8
CC(=O)Nc1cnsc1: C=C(O)Nc1cnsc1; 25.2; 25.5
CC(=O)Nc1cnsc1: CC(O)=Nc1cnsc1; 11.4; 12.0
CC#CC[N+](=O)[O-]: CC#CC=[N+]([O-])O; 7.0; 7.1
CSCC(C)C[N+](=O)[O-]: CSCC(C)C=[N+]([O-])O; 11.8; 11.6
CC(=O)OCOB(O)O: C=C(O)OCOB(O)O; 28.1; 28.3
CC(=O)C1CCOC1=O: CC(O)=C1CCOC1=O; 0.6; 0.9
CC(=O)C1CCOC1=O: CC(=O)C1=C(O)OCC1; 8.9; 8.8
CC(=O)C1CCOC1=O: C=C(O)C1=C(O)OCC1; 28.3; 28.7
CC(=O)C1CCOC1=O: C=C(O)C1CCOC1=O; 12.4; 13.2
CC(=O)NCC#CCF: CC(O)=NCC#CCF; 12.3; 12.9
CC(=O)NCC#CCF: C=C(O)NCC#CCF; 24.6; 25.8
C=CC(C=O)CC: C=CC(=CO)CC; 3.6; 4.2